Isomers (calculated, isolated molecules, 298.15 K)

C6H6ClN3O3 (±0.6 kcal/mol)

isomer: relative enthalpy (kcal/mol)
- O=C(c1nnon1)[C@@H]1[C@@H](Cl)C[C@H]1O: 93.6
- COC(=O)c1c(Cl)cnnc1NO: 70.5
- CC(=O)N(C(N)=O)c1ncc(Cl)o1: 0.0

C10H19NO2 (±0.2 kcal/mol)

- CO[C@]1(NC(C)=O)C[C@H]1C(C)(C)C: 0.4
- CO[C@]1(NC(C)=O)C[C@@H]1C(C)(C)C: 0.0

C6H8FNO (±0.4 kcal/mol)

- C#C[C@H](F)CNC(C)=O: 18.5
- COCc1cc(F)c[nH]1: 10.5
- C=CCC[C@](O)(F)C#N: 6.7
- C=C(/C=C/CF)C(N)=O: 0.0